## Conformers (computed, isolated molecules, atoms numbered as in the SMILES, hydrogens last, from a machine-learned potential, ±0.4 kJ/mol)

### C=C[C@H](OC/C=C/[N+](=O)[O-])C(=C)C

conformer	shape	ΔE (kJ/mol)
1	C1-C2-C3-O4 2°; C2-C3-O4-C5 170°; C3-O4-C5-C6 175°; O4-C5-C6-C7 -2°; C6-C7-N8-O9 -180°	0.0
2	C1-C2-C3-O4 -1°; C2-C3-O4-C5 159°; C3-O4-C5-C6 -84°; O4-C5-C6-C7 -4°; C6-C7-N8-O9 0°	1.9
3	C1-C2-C3-O4 146°; C2-C3-O4-C5 168°; C3-O4-C5-C6 176°; O4-C5-C6-C7 -1°; C6-C7-N8-O9 0°	2.0
4	C1-C2-C3-O4 -119°; C2-C3-O4-C5 81°; C3-O4-C5-C6 83°; O4-C5-C6-C7 4°; C6-C7-N8-O9 179°	3.6
5	C1-C2-C3-O4 13°; C2-C3-O4-C5 79°; C3-O4-C5-C6 -171°; O4-C5-C6-C7 3°; C6-C7-N8-O9 -179°	3.8

### C=C[C@H](OC/C=C\[N+](=O)[O-])C(=C)C

conformer	shape	ΔE (kJ/mol)
1	C1-C2-C3-O4 3°; C2-C3-O4-C5 171°; C3-O4-C5-C6 -178°; O4-C5-C6-C7 177°; C6-C7-N8-O9 -179°	0.0
2	C1-C2-C3-O4 -132°; C2-C3-O4-C5 172°; C3-O4-C5-C6 -178°; O4-C5-C6-C7 -180°; C6-C7-N8-O9 -2°	3.5
3	C1-C2-C3-O4 -130°; C2-C3-O4-C5 163°; C3-O4-C5-C6 179°; O4-C5-C6-C7 -179°; C6-C7-N8-O9 178°	3.8